Conformers of CS[C@H](CO)C[C@@](N)(c1cccc(CO)c1)c1cnnn1C(C)=O (computed, gas phase, atoms numbered as in the SMILES, hydrogens last, from a machine-learned potential, ±0.1 kcal/mol)

conformer: shape, relative energy (kcal/mol)
1: C1-S2-C3-C4 -68°; S2-C3-C4-O5 75°; C3-C4-O5-H31 77°; S2-C3-C6-C7 -139°; C3-C6-C7-N8 -174°; hydrogen bond O5-H···O15 2.06 Å; hydrogen bond N8-H···O24 2.11 Å, 0.00
2: C1-S2-C3-C4 -107°; S2-C3-C4-O5 55°; C3-C4-O5-H31 -60°; S2-C3-C6-C7 -111°; C3-C6-C7-N8 -66°; hydrogen bond N8-H···O24 2.08 Å, 0.68
3: C1-S2-C3-C4 -70°; S2-C3-C4-O5 -65°; C3-C4-O5-H31 56°; S2-C3-C6-C7 -169°; C3-C6-C7-N8 -66°; hydrogen bond N8-H···O24 2.10 Å, 1.84
4: C1-S2-C3-C4 70°; S2-C3-C4-O5 54°; C3-C4-O5-H31 -46°; S2-C3-C6-C7 -162°; C3-C6-C7-N8 -70°; hydrogen bond N8-H···O24 2.08 Å, 2.62
5: C1-S2-C3-C4 87°; S2-C3-C4-O5 169°; C3-C4-O5-H31 -177°; S2-C3-C6-C7 -77°; C3-C6-C7-N8 60°; hydrogen bond N8-H···O24 2.03 Å, 3.23